Isomers of C13H20N2O3S2 (calculated, gas phase, 298.15 K, ±1.3 kJ/mol)

isomer: relative enthalpy (kJ/mol)
C#CN1C[C@@H]2CCCCS[C@]2(C(C)=O)C[C@@H]1S(N)(=O)=O: 0
C#CN1C[C@@H]2CCCCS[C@@]2(C(C)=O)C[C@H]1S(N)(=O)=O: 2
C#CN1C[C@@H]2CCCCS[C@@]2(C(C)=O)C[C@@H]1S(N)(=O)=O: 9
C#CN1C[C@@H]2CCCCS[C@]2(C(C)=O)C[C@H]1S(N)(=O)=O: 10